**Computed electron affinities of radicals (isolated molecules, 298.15 K, from a machine-learned potential, ±1.8 kJ/mol)**

radical: anion | electron affinity (kJ/mol)
- COC(C)=NC[NH]: COC(C)=NC[NH-] | 103